## Isomers, calculated (gas phase, 298.15 K)

### C10H18 (±0.2 kcal/mol)

| isomer | ΔH relative to the lowest isomer listed (kcal/mol) |
| --- | --- |
| CC(C)(C)/C=C/C1CCC1 | 0.0 |
| CC(C)(C)/C=C\C1CCC1 | 3.9 |

### C11H13NO2 (±0.6 kcal/mol)

| isomer | ΔH relative to the lowest isomer listed (kcal/mol) |
| --- | --- |
| CC(=O)Nc1ccc(C)c(C(C)=O)c1 | 0.0 |
| CC(=O)Cc1ccc(NC(C)=O)cc1 | 1.8 |
| C=Cc1ccc(NC(C)=O)c(OC)c1 | 23.1 |
| CC(=O)c1c(C=O)cccc1N(C)C | 32.5 |

### C6H13N (±0.17 kcal/mol)

| isomer | ΔH relative to the lowest isomer listed (kcal/mol) |
| --- | --- |
| CC/N=C/C(C)C | 0.0 |
| CC/N=C\C(C)C | 4.0 |

### C10H12OS2 (±0.2 kcal/mol)

| isomer | ΔH relative to the lowest isomer listed (kcal/mol) |
| --- | --- |
| CS[C@H]1CC[C@@H](c2cccs2)C1=O | 0.0 |
| CS[C@H]1CC[C@H](c2cccs2)C1=O | 1.0 |

### C10H16SSi (±0.2 kcal/mol)

| isomer | ΔH relative to the lowest isomer listed (kcal/mol) |
| --- | --- |
| C/C(=C\[Si](C)(C)C)c1cccs1 | 0.0 |
| C/C(=C/[Si](C)(C)C)c1cccs1 | 0.3 |

### C15H17F3N4 (±0.3 kcal/mol)

| isomer | ΔH relative to the lowest isomer listed (kcal/mol) |
| --- | --- |
| FC(F)(F)c1cnc(C#C[C@H]2CCCN[C@H]3CNC[C@@H]23)nc1 | 0.0 |
| FC(F)(F)c1cnc(C#C[C@H]2CCCN[C@@H]3CNC[C@H]23)nc1 | 0.3 |
| FC(F)(F)c1cnc(C#C[C@H]2CCCN[C@H]3CNC[C@H]23)nc1 | 0.5 |
| FC(F)(F)c1cnc(C#C[C@H]2CCCN[C@@H]3CNC[C@@H]23)nc1 | 1.7 |

### C7H7NO (±0.19 kcal/mol)

| isomer | ΔH relative to the lowest isomer listed (kcal/mol) |
| --- | --- |
| C#C/C=C/C(=C)C(N)=O | 0.0 |
| C#C/C=C\C(=C)C(N)=O | 1.2 |

### C7H11NO4 (±0.5 kcal/mol)

| isomer | ΔH relative to the lowest isomer listed (kcal/mol) |
| --- | --- |
| CC(=O)O[C@H](O)[C@@H](O)CCC#N | 0.0 |
| CC(=O)NC(=O)/C=C/[C@H](O)CO | 7.5 |
| NC[C@H](O)/C=C/C(=O)CC(=O)O | 11.3 |
| CO[C@H](O)/C=C/C(=O)NC(C)=O | 13.0 |
| NC(=O)C(=O)/C=C/[C@H](O)CCO | 15.5 |
| COC(=O)[C@H](O)/C=C/C(=O)CN | 23.4 |
| COC[C@H](O)/C=C/C(=O)C(N)=O | 25.5 |
| CC(C)[C@H](O)/C=C/C(=O)[N+](=O)[O-] | 86.6 |